Calculated geometry (gas phase, Å, at the energy minimum):

CC(=O)C[SiH2]CC1CC1, C7H14OSi:

23
C7H14OSi
C 1.8721 -2.7130 -0.9745
C 1.1933 -1.3680 -1.0233
O 1.8294 -0.3361 -1.1069
C -0.3033 -1.3656 -0.9158
Si -0.8252 -1.0807 0.8776
C -0.3294 0.6280 1.4427
C -1.0791 1.7234 0.7186
C -0.4743 3.0937 0.6051
C -0.5723 2.2124 -0.6113
H 1.5157 -3.2825 -0.1154
H 2.9485 -2.5857 -0.9209
H 1.6122 -3.2805 -1.8687
H -0.7274 -2.3090 -1.2609
H -0.7095 -0.5429 -1.5039
H -2.2917 -1.2533 0.9600
H -0.1837 -2.1199 1.7162
H -0.4833 0.7077 2.5224
H 0.7443 0.7442 1.2688
H -2.1558 1.6971 0.8328
H -1.1304 3.9485 0.6658
H 0.5044 3.2361 1.0391
H -1.2947 2.4811 -1.3674
H 0.3401 1.7651 -0.9800

Rotational constants (GHz): 2.207, 0.834, 0.689

NC(=O)c1ccc2c(C=O)c[nH]c2c1, C10H8N2O2:

22
C10H8N2O2
N -0.7946 -2.1718 -3.2796
C -1.0489 -2.2719 -1.9421
O -1.6469 -3.2222 -1.4714
C -0.5735 -1.1382 -1.0905
C -0.2285 0.1219 -1.6198
C 0.2072 1.1532 -0.8076
C 0.3062 0.9179 0.5679
C 0.7119 1.7195 1.6909
C 1.1685 3.0955 1.6976
O 1.2691 3.7876 0.7040
C 0.5888 0.9254 2.8088
N 0.1347 -0.3060 2.4489
C -0.0498 -0.3449 1.0789
C -0.4975 -1.3822 0.2728
H -0.9973 -2.9917 -3.8232
H -0.0684 -1.5656 -3.6098
H -0.3406 0.3063 -2.6790
H 0.4586 2.1221 -1.2111
H 1.4319 3.4993 2.6916
H 0.7964 1.1623 3.8387
H -0.0390 -1.0665 3.0788
H -0.7882 -2.3502 0.6552

Rotational constants (GHz): 1.690, 0.404, 0.328

C=C(C)CC(=O)CBr, C6H9BrO:

17
C6H9BrO
C 0.5836 -1.3168 1.3463
C 0.7795 -0.1755 0.6823
C 1.1218 1.1153 1.3623
C 0.6448 -0.1188 -0.8216
C -0.6363 0.6098 -1.1704
O -0.6709 1.7973 -1.3975
C -1.9139 -0.2011 -1.1495
Br -1.9120 -1.4174 -2.6662
H 0.3517 -2.2366 0.8267
H 0.6659 -1.3579 2.4236
H 1.1277 1.0015 2.4438
H 2.1062 1.4598 1.0423
H 0.4138 1.8996 1.0927
H 0.6238 -1.1255 -1.2352
H 1.4717 0.4397 -1.2589
H -1.9837 -0.8212 -0.2611
H -2.7737 0.4478 -1.2598

Rotational constants (GHz): 2.686, 0.674, 0.582